# Computed enthalpies of isomers (gas phase, 298.15 K)

## C4H7PS (±0.013 eV)

isomer        ΔH relative to the lowest isomer listed (eV)
CC#CC[P@@H]S  0.000
C#CCC[P@@H]S  0.187

## C10H14O2 (±0.01 eV)

isomer                  ΔH relative to the lowest isomer listed (eV)
C=C/C=C(\CCO)C(=O)CC=C  0.000
C=C/C=C(/CCO)C(=O)CC=C  0.146

## C16H13N (±0.03 eV)

isomer                         ΔH relative to the lowest isomer listed (eV)
Cc1ccc(/C=C/c2ccc(C#N)cc2)cc1  0.000
N#CC/C=C/c1cccc(-c2ccccc2)c1   0.157
N#Cc1ccc(-c2ccccc2)c(C2CC2)c1  0.533

## C8H13F3 (±0.009 eV)

isomer                           ΔH relative to the lowest isomer listed (eV)
CC(C)(C)[C@@H]1C[C@H]1C(F)(F)F   0.000
CC(C)(C)[C@@H]1C[C@@H]1C(F)(F)F  0.250